Relaxed molecules, calculated positions (Å). Atoms in the order of the SMILES, hydrogens last

Positions:
C1 1.67 3.09 -0.86
C2 1.82 1.93 -0.60
C3 1.99 0.52 -0.23
C4 1.38 0.23 1.14
C5 1.77 -1.14 1.67
O6 2.82 -1.72 1.53
N7 0.69 -1.60 2.41
C8 -0.45 -0.81 2.31
O9 -1.47 -1.00 2.91
C10 -0.16 0.26 1.26
C11 -0.90 -0.05 -0.02
C12 -0.93 -1.34 -0.55
C13 -1.58 -1.59 -1.75
C14 -2.20 -0.55 -2.44
C15 -2.17 0.73 -1.92
C16 -1.52 0.99 -0.72
H17 1.55 4.12 -1.11
H18 3.05 0.28 -0.19
H19 1.54 -0.11 -0.99
H20 1.80 0.94 1.85
H21 0.73 -2.44 2.97
H22 -0.51 1.22 1.65
H23 -0.46 -2.16 -0.02
H24 -1.60 -2.60 -2.15
H25 -2.70 -0.75 -3.38
H26 -2.65 1.54 -2.45
H27 -1.50 1.99 -0.32

Bonds of each atom but hydrogen, with their lengths:
C1: C2 1.20, H17 1.07
C2: C1 1.20, C3 1.47
C3: C2 1.47, C4 1.53, H18 1.09, H19 1.08
C4: C3 1.53, C5 1.52, C10 1.54, H20 1.09
C5: C4 1.52, O6 1.21, N7 1.39
O6: C5 1.21
N7: C5 1.39, C8 1.39, H21 1.01
C8: N7 1.39, O9 1.20, C10 1.53
O9: C8 1.20
C10: C4 1.54, C8 1.53, C11 1.51, H22 1.09
C11: C10 1.51, C12 1.39, C16 1.40
C12: C11 1.39, C13 1.39, H23 1.08
C13: C12 1.39, C14 1.39, H24 1.09
C14: C13 1.39, C15 1.38, H25 1.08
C15: C14 1.38, C16 1.39, H26 1.08
C16: C11 1.40, C15 1.39, H27 1.08

Double bonds: C5=O6, C8=O9
Triple bond: C1#C2
Aromatic bonds: C11:C12, C11:C16, C12:C13, C13:C14, C14:C15, C15:C16

SMILES: C#CC[C@@H]1C(=O)NC(=O)[C@@H]1c1ccccc1

---

Positions:
N1 -0.68 4.41 -2.63
C2 -0.30 4.47 -1.54
C3 0.18 4.53 -0.19
C4 0.36 3.42 0.55
C5 0.12 2.08 0.08
C6 0.34 1.01 0.86
C7 0.14 -0.39 0.49
C8 -0.34 -0.78 -0.77
C9 -0.51 -2.12 -1.08
C10 -0.20 -3.07 -0.12
N11 -0.37 -4.49 -0.45
O12 -0.84 -4.77 -1.54
O13 -0.04 -5.31 0.40
C14 0.28 -2.73 1.13
C15 0.44 -1.38 1.43
H16 0.38 5.52 0.21
H17 0.73 3.54 1.56
H18 -0.25 1.97 -0.93
H19 0.71 1.17 1.87
H20 -0.58 -0.04 -1.52
H21 -0.88 -2.44 -2.05
H22 0.51 -3.50 1.85
H23 0.81 -1.09 2.40

Bonds of each atom but hydrogen, with their lengths:
N1: C2 1.16
C2: N1 1.16, C3 1.43
C3: C2 1.43, C4 1.35, H16 1.09
C4: C3 1.35, C5 1.44, H17 1.08
C5: C4 1.44, C6 1.34, H18 1.08
C6: C5 1.34, C7 1.46, H19 1.09
C7: C6 1.46, C8 1.40, C15 1.40
C8: C7 1.40, C9 1.39, H20 1.08
C9: C8 1.39, C10 1.39, H21 1.09
C10: C9 1.39, N11 1.47, C14 1.38
N11: C10 1.47, O12 1.22, O13 1.23
O12: N11 1.22
O13: N11 1.23
C14: C10 1.38, C15 1.39, H22 1.08
C15: C7 1.40, C14 1.39, H23 1.08

Double bonds: C3=C4, C5=C6, N11=O12
Triple bond: N1#C2
Aromatic bonds: C7:C8, C7:C15, C8:C9, C9:C10, C10:C14, C14:C15

SMILES: N#C/C=C\C=C\c1ccc([N+](=O)[O-])cc1

---

Positions:
C1 -1.55 -1.84 -0.72
C2 -1.42 -0.36 -0.34
C3 -2.69 0.11 0.37
C4 -1.20 0.48 -1.61
C5 -0.21 -0.13 0.55
O6 -0.25 0.65 1.48
C7 1.07 -0.87 0.23
C8 2.27 -0.19 0.87
C9 2.47 1.19 0.28
N10 3.04 2.11 1.11
O11 2.19 1.44 -0.88
H12 -0.69 -2.19 -1.29
H13 -1.67 -2.47 0.16
H14 -2.44 -1.97 -1.34
H15 -2.86 -0.47 1.28
H16 -3.55 -0.02 -0.29
H17 -2.61 1.15 0.65
H18 -2.05 0.34 -2.28
H19 -1.13 1.54 -1.36
H20 -0.29 0.19 -2.13
H21 0.97 -1.89 0.59
H22 1.21 -0.92 -0.85
H23 3.18 -0.76 0.67
H24 2.14 -0.13 1.95
H25 3.08 3.05 0.77
H26 3.00 1.97 2.10

Bonds of each atom but hydrogen, with their lengths:
C1: C2 1.53, H12 1.09, H13 1.09, H14 1.09
C2: C1 1.53, C3 1.53, C4 1.54, C5 1.52
C3: C2 1.53, H15 1.09, H16 1.09, H17 1.08
C4: C2 1.54, H18 1.09, H19 1.09, H20 1.09
C5: C2 1.52, O6 1.21, C7 1.51
O6: C5 1.21
C7: C5 1.51, C8 1.52, H21 1.09, H22 1.09
C8: C7 1.52, C9 1.51, H23 1.09, H24 1.09
C9: C8 1.51, N10 1.36, O11 1.22
N10: C9 1.36, H25 1.00, H26 1.00
O11: C9 1.22

Double bonds: C5=O6, C9=O11

SMILES: CC(C)(C)C(=O)CCC(N)=O